Calculated bonds broken and formed (gas phase, 298.15 K, bond dissociation enthalpies in kcal/mol, ±0.5 kcal/mol)

CSc1ccc([N+](=O)[O-])s1 + methane, C -> dimethyl sulfide, CSC + 2-nitrothiophene, O=[N+]([O-])c1cccs1
Broken: S-C in CSc1ccc([N+](=O)[O-])s1 90.6, C-H in methane, C 104.7
Formed: S-C in dimethyl sulfide, CSC 72.8, C-H in 2-nitrothiophene, O=[N+]([O-])c1cccs1 117.7
ΔH = 195.3 - 190.5 = 4.8 kcal/mol